Calculated bonds broken and formed (gas phase, 298.15 K, bond dissociation enthalpies in kcal/mol, from a machine-learned potential, ±0.4 kcal/mol)

ClCCl + O -> OC(Cl)Cl + [H][H]; broken C-H in ClCCl 95.8, O-H in O 118.6; formed C-O in OC(Cl)Cl 95.3, H-H in [H][H] 104.1; ΔH 214.4 - 199.4 = 15.0 kcal/mol

[SiH3]CCl + N -> NC[SiH3] + Cl; broken C-Cl in [SiH3]CCl 80.0, N-H in N 107.2; formed C-N in NC[SiH3] 79.9, Cl-H in Cl 103.0; ΔH 187.2 - 182.9 = 4.3 kcal/mol

BrCCC1CC1 + F -> FCBr + CC1CC1; broken C-C in BrCCC1CC1 87.2, F-H in F 136.3; formed C-F in FCBr 109.5, C-H in CC1CC1 98.5; ΔH 223.5 - 208.0 = 15.5 kcal/mol